# Computed isomers (isolated molecules, 298.15 K, machine-learned potential, ±1 kJ/mol)

## C14H17F

isomer: enthalpy above the lowest of these (kJ/mol)
CC(C)/C=C(/c1ccc(F)cc1)C1CC1: 0.0
CC(C)/C=C(\c1ccc(F)cc1)C1CC1: 1.3

## C14H15ClF2N4O2

CC(C)C#C[C@@H](N[C@H]1N(C(=O)O)[C@@]1(Cl)C(F)F)c1ncccn1: 0.0
CC(C)C#C[C@@H](N[C@@H]1N(C(=O)O)[C@]1(Cl)C(F)F)c1ncccn1: 4.6
CC(C)C#C[C@@H](N[C@@H]1N(C(=O)O)[C@@]1(Cl)C(F)F)c1ncccn1: 10.8
CC(C)C#C[C@@H](N[C@H]1N(C(=O)O)[C@]1(Cl)C(F)F)c1ncccn1: 14.0

## C7H12ClNO2

CO/C(CCC(C)=O)=N/CCl: 0.0
CO/C(CCC(C)=O)=N\CCl: 14.3